Bond strengths, computed (isolated molecules, 298.15 K, machine-learned potential, ±2 kJ/mol):

C#CN1CCC(CN)CC1=O:

bond	radicals formed	bond dissociation enthalpy (kJ/mol)
C-N	[C]#C + NCC1CC[N]C(=O)C1	509.3
C-C	C#CN1CC[CH]CC1=O + [CH2]N	342.2
C-N	C#CN1CCC([CH2])CC1=O + [NH2]	361.6
C-H	[C]#CN1CCC(CN)CC1=O + [H]	515.6
C-H	C#CN1[CH]CC(CN)CC1=O + [H]	391.1
C-H	C#CN1C[CH]C(CN)CC1=O + [H]	418.4
C-H	C#CN1CC[C](CN)CC1=O + [H]	410.1
C-H	C#CN1CCC([CH]N)CC1=O + [H]	386.2
N-H	C#CN1CCC(C[NH])CC1=O + [H]	416.6
C-H	C#CN1CCC(CN)[CH]C1=O + [H]	391.1

C#CN1CCC(Cc2ccccc2)CC1=O:

bond	radicals formed	bond dissociation enthalpy (kJ/mol)
C-N	[C]#C + O=C1CC(Cc2ccccc2)CC[N]1	509.0
C-C	C#CN1CC[CH]CC1=O + [CH2]c1ccccc1	323.4
C-C	C#CN1CCC([CH2])CC1=O + [c]1ccccc1	434.7
C-H	[C]#CN1CCC(Cc2ccccc2)CC1=O + [H]	515.9
C-H	C#CN1[CH]CC(Cc2ccccc2)CC1=O + [H]	390.9
C-H	C#CN1C[CH]C(Cc2ccccc2)CC1=O + [H]	419.3
C-H	C#CN1CC[C](Cc2ccccc2)CC1=O + [H]	408.1
C-H	C#CN1CCC([CH]c2ccccc2)CC1=O + [H]	373.4
C-H	C#CN1CCC(Cc2[c]cccc2)CC1=O + [H]	470.5
C-H	C#CN1CCC(Cc2c[c]ccc2)CC1=O + [H]	471.2
C-H	C#CN1CCC(Cc2cc[c]cc2)CC1=O + [H]	472.9
C-H	C#CN1CCC(Cc2ccccc2)[CH]C1=O + [H]	390.9

C#CN1CCC(Cl)CC1=O:

bond	radicals formed	bond dissociation enthalpy (kJ/mol)
C-N	[C]#C + O=C1CC(Cl)CC[N]1	509.1
C-Cl	C#CN1CC[CH]CC1=O + [Cl]	350.5
C-H	[C]#CN1CCC(Cl)CC1=O + [H]	519.4
C-H	C#CN1[CH]CC(Cl)CC1=O + [H]	391.6
C-H	C#CN1C[CH]C(Cl)CC1=O + [H]	415.5
C-H	C#CN1CC[C](Cl)CC1=O + [H]	404.9
C-H	C#CN1CCC(Cl)[CH]C1=O + [H]	391.9

C#CN1CCC(F)CC1=O:

bond	radicals formed	bond dissociation enthalpy (kJ/mol)
C-N	[C]#C + O=C1CC(F)CC[N]1	508.7
C-F	C#CN1CC[CH]CC1=O + [F]	475.3
C-H	[C]#CN1CCC(F)CC1=O + [H]	518.8
C-H	C#CN1[CH]CC(F)CC1=O + [H]	393.8
C-H	C#CN1C[CH]C(F)CC1=O + [H]	423.9
C-H	C#CN1CC[C](F)CC1=O + [H]	415.9
C-H	C#CN1CCC(F)[CH]C1=O + [H]	400.2

C#CN1CCC(N(C)C)CC1=O:

bond	radicals formed	bond dissociation enthalpy (kJ/mol)
C-N	[C]#C + CN(C)C1CC[N]C(=O)C1	505.3
C-N	C#CN1CC[CH]CC1=O + C[N]C	323.8
C-N	C#CN1CCC([N]C)CC1=O + [CH3]	322.9
C-H	[C]#CN1CCC(N(C)C)CC1=O + [H]	516.8
C-H	C#CN1[CH]CC(N(C)C)CC1=O + [H]	390.2
C-H	C#CN1C[CH]C(N(C)C)CC1=O + [H]	418.5
C-H	C#CN1CC[C](N(C)C)CC1=O + [H]	383.1
C-H	C#CN1CCC(N([CH2])C)CC1=O + [H]	385.6
C-H	C#CN1CCC(N(C)C)[CH]C1=O + [H]	395.9

C#CN1CCC(OC(C)=O)CC1=O:

bond	radicals formed	bond dissociation enthalpy (kJ/mol)
C-N	[C]#C + CC(=O)OC1CC[N]C(=O)C1	509.1
C-O	C#CN1CC[CH]CC1=O + CC([O])=O	374.5
C-O	C#CN1CCC([O])CC1=O + C[C]=O	425.9
C-C	C#CN1CCC(O[C]=O)CC1=O + [CH3]	397.4
C-H	[C]#CN1CCC(OC(C)=O)CC1=O + [H]	518.0
C-H	C#CN1[CH]CC(OC(C)=O)CC1=O + [H]	391.8
C-H	C#CN1C[CH]C(OC(C)=O)CC1=O + [H]	421.4
C-H	C#CN1CC[C](OC(C)=O)CC1=O + [H]	417.8
C-H	C#CN1CCC(OC([CH2])=O)CC1=O + [H]	412.1
C-H	C#CN1CCC(OC(C)=O)[CH]C1=O + [H]	397.7

C#CN1CCC(SC)CC1=O:

bond	radicals formed	bond dissociation enthalpy (kJ/mol)
C-N	[C]#C + CSC1CC[N]C(=O)C1	508.9
C-S	C#CN1CC[CH]CC1=O + C[S]	299.0
C-S	C#CN1CCC([S])CC1=O + [CH3]	311.9
C-H	[C]#CN1CCC(SC)CC1=O + [H]	517.8
C-H	C#CN1[CH]CC(SC)CC1=O + [H]	390.7
C-H	C#CN1C[CH]C(SC)CC1=O + [H]	416.2
C-H	C#CN1CC[C](SC)CC1=O + [H]	385.5
C-H	C#CN1CCC(S[CH2])CC1=O + [H]	393.2
C-H	C#CN1CCC(SC)[CH]C1=O + [H]	389.4

C#CN1CCC([N+](=O)[O-])CC1=O:

bond	radicals formed	bond dissociation enthalpy (kJ/mol)
C-N	[C]#C + O=C1CC([N+](=O)[O-])CC[N]1	511.7
C-H	[C]#CN1CCC([N+](=O)[O-])CC1=O + [H]	521.2
C-H	C#CN1[CH]CC([N+](=O)[O-])CC1=O + [H]	391.9
C-H	C#CN1C[CH]C([N+](=O)[O-])CC1=O + [H]	421.3
C-H	C#CN1CC[C]([N+](=O)[O-])CC1=O + [H]	392.8
C-H	C#CN1CCC([N+](=O)[O-])[CH]C1=O + [H]	399.8
C-N	C#CN1CC[CH]CC1=O + O=[N+][O-]	249.9